## Electron affinities of radicals, calculated (isolated molecules, 298.15 K, machine-learned potential, ±2 kJ/mol)

radical: anion | electron affinity (kJ/mol)
- [NH]Cc1cccc(C(=O)OCC=O)c1: [NH-]Cc1cccc(C(=O)OCC=O)c1 | 137.0
- NCc1cccc(C(=O)O[CH]C=O)c1: NCc1cccc(C(=O)O[CH-]C=O)c1 | 206.5